# Computed reaction enthalpies from bond strengths (isolated molecules, 298.15 K, bond dissociation enthalpies in kcal/mol, ±0.6 kcal/mol)

C=C(C=Cc1ccc(C)cc1)CO + ammonia (N) → C=C(N)CO + C=Cc1ccc(C)cc1: ΔH 8.0 kcal/mol
  broken: C-C in C=C(C=Cc1ccc(C)cc1)CO 115.1, N-H in ammonia (N) 107.2
  formed: C-N in C=C(N)CO 103.4, C-H in C=Cc1ccc(C)cc1 110.9

CP(C)C(=O)CC(=O)CC(=O)O + hydrogen bromide (Br) → O=C(O)CC(=O)Br + CC(=O)P(C)C: ΔH 5.9 kcal/mol
  broken: C-C in CP(C)C(=O)CC(=O)CC(=O)O 80.3, Br-H in hydrogen bromide (Br) 87.2
  formed: C-Br in O=C(O)CC(=O)Br 68.2, C-H in CC(=O)P(C)C 93.4